Geometry, computed (gas phase, Å, at the energy minimum)

C=CC/C(CF)=N\O, C5H8FNO

16
C=CC/C(CF)=N\O C5H8FNO
F 0.1799 1.2162 -2.4761
O 0.3830 -2.5271 -0.0896
C -0.8220 1.3566 1.9094
H 1.2714 1.5101 -0.8212
H -0.5776 1.5622 2.9412
H -1.5060 -1.0781 -0.1114
N 1.0288 -1.5390 -0.8447
C -0.5865 0.1626 1.3685
H -1.4207 0.6378 -0.5423
C 0.3901 -0.4326 -0.8084
H -1.2749 2.1541 1.3349
H -0.1308 -0.6221 1.9601
H 0.9518 -3.2879 -0.2241
C 1.0476 0.7028 -1.5196
H 1.9548 0.3669 -2.0143
C -0.8889 -0.1825 -0.0624

Rotational constants (GHz): 2.017, 1.771, 1.049

C1CC[C@H]2C[C@H]3CCCN[C@H]3CC[C@@H]2C1, C14H25N

40
C1CC[C@H]2C[C@H]3CCCN[C@H]3CC[C@@H]2C1 C14H25N
C -1.4591 0.9864 0.9779
H 1.4793 2.1625 2.2867
H -0.7918 -3.3328 -1.8625
H 2.0121 -0.3457 -2.3983
N -1.8776 2.3685 0.7668
H -2.8135 2.3926 0.3846
H -1.8181 4.2126 1.7258
H 0.6656 3.0396 0.9988
H 1.8760 1.1427 0.0304
C -1.8178 3.1563 1.9991
C 1.2825 -3.0336 -2.3823
H -3.0819 0.0930 -0.0523
H 0.3107 -3.4085 -0.4977
C -1.9952 0.1374 -0.1637
C 1.0630 -0.7470 -0.5134
H -1.8037 0.6577 -1.1063
H 1.3167 -1.2987 0.4035
H 1.0285 -2.5765 -3.3436
H 0.3156 0.1684 1.8568
C 0.5182 2.2997 1.7886
H -2.1964 -1.9384 -0.6644
C 2.5240 -2.3553 -1.8188
H -2.6864 2.9808 2.6469
H -0.1806 3.6814 3.3107
H -1.2257 -1.6645 0.7631
H -0.3950 -0.8974 -2.0606
C 0.1023 -2.8754 -1.4322
C 2.2396 -0.8977 -1.4794
H 0.4422 1.2868 -0.9559
H 2.8357 -2.8782 -0.9094
H 3.3529 -2.4262 -2.5249
H -0.7373 2.0326 3.5029
H -1.8954 0.5873 1.9090
C 0.0768 0.9723 1.1516
C -1.4322 -1.2816 -0.2424
H 1.4768 -4.0899 -2.5749
H 3.1275 -0.4323 -1.0456
C -0.5337 2.8088 2.7620
C -0.1828 -1.4085 -1.1106
C 0.8781 0.7208 -0.1261

Rotational constants (GHz): 1.420, 0.336, 0.290

O=C1CC[C@H](F)C[C@@H]1[N+](=O)[O-], C6H8FNO3

19
O=C1CC[C@H](F)C[C@@H]1[N+](=O)[O-] C6H8FNO3
H 0.3111 0.5264 2.0263
H -2.6452 -0.0158 -0.2601
O 1.6629 -0.2048 -2.0562
H 2.1700 -0.4095 0.8060
C 1.2752 -0.1409 0.2493
O 0.9326 -2.4881 0.2797
C -0.8860 -1.2159 -0.6351
O 2.3833 1.5163 -0.9506
H 0.9814 1.8298 1.0457
C -0.9300 1.0831 0.3872
C 0.4406 0.8865 1.0044
F -0.7592 1.6616 -0.8717
H -1.5081 1.7897 0.9823
C -1.6847 -0.2180 0.2108
H -1.3808 -2.1818 -0.6922
H -1.8851 -0.6340 1.2005
C 0.4842 -1.4154 -0.0471
N 1.8056 0.4496 -1.0360
H -0.7678 -0.8187 -1.6433

Rotational constants (GHz): 1.384, 1.263, 0.881